Bond dissociation enthalpies (calculated, gas phase, 298.15 K, ±1.9 kJ/mol)

**CC1CCC1P(C)C**

bond	radicals formed	bond dissociation enthalpy (kJ/mol)
C-C	methyl radical, [CH3] + CP(C)C1[CH]CC1	375
C-P	CC1[CH]CC1 + C[P]C	310
C-P	C[P]C1CCC1C + methyl radical, [CH3]	310
C-H	[CH2]C1CCC1P(C)C + hydrogen atom, [H]	420
C-H	C[C]1CCC1P(C)C + hydrogen atom, [H]	406
C-H	CC1[CH]CC1P(C)C + hydrogen atom, [H]	420
C-H	CC1C[CH]C1P(C)C + hydrogen atom, [H]	419
C-H	CC1CC[C]1P(C)C + hydrogen atom, [H]	398
C-H	[CH2]P(C)C1CCC1C + hydrogen atom, [H]	407

**CC1(C(N)=O)OCCO1**

bond	radicals formed	bond dissociation enthalpy (kJ/mol)
C-C	methyl radical, [CH3] + NC(=O)[C]1OCCO1	346
C-C	C[C]1OCCO1 + N[C]=O	339
C-N	CC1([C]=O)OCCO1 + amino radical, [NH2]	414
C-H	[CH2]C1(C(N)=O)OCCO1 + hydrogen atom, [H]	437
N-H	CC1(C([NH])=O)OCCO1 + hydrogen atom, [H]	475
C-H	CC1(C(N)=O)O[CH]CO1 + hydrogen atom, [H]	402

**CCC(C)(C)CF**

bond	radicals formed	bond dissociation enthalpy (kJ/mol)
C-C	methyl radical, [CH3] + [CH2]C(C)(C)CF	374
C-C	ethyl radical, [CH2]C + C[C](C)CF	359
C-C	CC[C](C)CF + methyl radical, [CH3]	366
C-C	CC[C](C)C + [CH2]F	374
C-F	[CH2]C(C)(C)CC + fluorine atom, [F]	478
C-H	[CH2]CC(C)(C)CF + hydrogen atom, [H]	421
C-H	C[CH]C(C)(C)CF + hydrogen atom, [H]	414
C-H	[CH2]C(C)(CC)CF + hydrogen atom, [H]	427
C-H	CCC(C)(C)[CH]F + hydrogen atom, [H]	418

**CC(=O)C(C)N=[N+]=[N-]**

bond	radicals formed	bond dissociation enthalpy (kJ/mol)
C-C	methyl radical, [CH3] + CC([C]=O)N=[N+]=[N-]	354
C-C	acetyl radical, C[C]=O + C[CH]N=[N+]=[N-]	302
C-C	CC(=O)[CH]N=[N+]=[N-] + methyl radical, [CH3]	298
C-N	C[CH]C(C)=O + [N]=[N+]=[N-]	261
C-H	[CH2]C(=O)C(C)N=[N+]=[N-] + hydrogen atom, [H]	404
C-H	C[C](N=[N+]=[N-])C(C)=O + hydrogen atom, [H]	330
C-H	[CH2]C(N=[N+]=[N-])C(C)=O + hydrogen atom, [H]	429